**Electron affinities of radicals (computed, gas phase, 298.15 K, from a machine-learned potential, ±2 kJ/mol)**

| radical | anion | electron affinity (kJ/mol) |
| --- | --- | --- |
| [NH]C(=O)c1ccncc1CO | [NH-]C(=O)c1ccncc1CO | 365 |
| [CH2]C(=O)Nc1cc(C2CC2)[nH]n1 | [CH2-]C(=O)Nc1cc(C2CC2)[nH]n1 | 165 |
| CC(=O)[N]c1cc(C2CC2)[nH]n1 | CC(=O)[N-]c1cc(C2CC2)[nH]n1 | 241 |
| CC(=O)NC1=N[N]C(C2CC2)=C1 | CC(=O)Nc1cc(C2CC2)[n-]n1 | 261 |
| O=C1[CH]CC(Oc2ccccc2)N1 | O=C1[CH-]CC(Oc2ccccc2)N1 | 165 |
| O=C1CCC(Oc2ccccc2)[N]1 | O=C1CCC(Oc2ccccc2)[N-]1 | 315 |
| [CH2]C(=O)Nc1cc(C(C)=O)cc(C#N)n1 | [CH2-]C(=O)Nc1cc(C(C)=O)cc(C#N)n1 | 257 |
| CC(=O)[N]c1cc(C(C)=O)cc(C#N)n1 | CC(=O)[N-]c1cc(C(C)=O)cc(C#N)n1 | 361 |
| [CH2]C(=O)c1cc(C#N)nc(NC(C)=O)c1 | [CH2-]C(=O)c1cc(C#N)nc(NC(C)=O)c1 | 270 |
| COCC([NH])CC(F)(F)F | COCC([NH-])CC(F)(F)F | 126 |
| O=C([N]CCl)NCCl | O=C([N-]CCl)NCCl | 343 |
| [CH2]C(=O)c1cc(CN)on1 | [CH2-]C(=O)c1cc(CN)on1 | 215 |
| CC(=O)c1cc(C[NH])on1 | CC(=O)c1cc(C[NH-])on1 | 140 |
| C[N]c1nnc[nH]1 | C[N-]c1nnc[nH]1 | 179 |
| CNC1=NN=C[N]1 | CNc1nnc[n-]1 | 239 |
| [C]#CCC(O)OC | [C-]#CCC(O)OC | 315 |
| C#CCC([O])OC | C#CCC([O-])OC | 254 |
| CC([O])CC#N | CC([O-])CC#N | 251 |
| CC(O)[CH]C#N | CC(O)[CH-]C#N | 185 |